Relaxed molecules: calculated positions (pm); atoms in the order of the SMILES, hydrogens last

## N#Cc1ccc(/C=C/[C@H](O)C(F)F)cc1

N1: at (152.1, -532.3, -281.9)
C2: at (117.8, -431.8, -235.7)
C3: at (75.3, -307.4, -178.4)
C4: at (-8.1, -222.1, -250.5)
C5: at (-48.4, -102.0, -194.0)
C6: at (-7.4, -64.9, -65.6)
C7: at (-54.9, 62.7, -11.0)
C8: at (-40.6, 103.3, 115.5)
C9: at (-91.8, 234.5, 165.6)
O10: at (-155.8, 304.5, 61.5)
C11: at (22.6, 318.8, 219.3)
F12: at (-27.9, 436.5, 265.7)
F13: at (81.0, 256.0, 324.1)
C14: at (77.0, -151.4, 5.0)
C15: at (118.1, -271.4, -50.2)
H16: at (-40.7, -249.9, -349.6)
H17: at (-113.0, -35.8, -250.0)
H18: at (-107.9, 127.3, -79.8)
H19: at (9.1, 42.2, 189.6)
H20: at (-159.7, 217.4, 249.9)
H21: at (-190.4, 386.3, 98.1)
H22: at (98.1, 341.4, 144.2)
H23: at (112.0, -124.6, 103.7)
H24: at (183.5, -337.6, 4.6)

## CC#Cc1cccnc1SC

C1: at (224.0, 264.8, -214.8)
C2: at (128.5, 195.7, -128.9)
C3: at (49.9, 137.5, -58.0)
C4: at (-40.8, 64.8, 24.5)
C5: at (-141.0, 128.1, 97.1)
C6: at (-226.5, 52.3, 176.1)
C7: at (-208.3, -85.0, 179.3)
N8: at (-112.8, -148.7, 110.5)
C9: at (-31.3, -75.9, 35.2)
S10: at (95.0, -156.3, -56.6)
C11: at (64.5, -327.2, -10.0)
H12: at (172.4, 320.0, -293.1)
H13: at (283.9, 335.0, -157.1)
H14: at (291.0, 193.1, -262.0)
H15: at (-150.8, 235.5, 91.0)
H16: at (-305.3, 98.4, 233.6)
H17: at (-272.5, -147.9, 239.5)
H18: at (-35.1, -357.8, -40.1)
H19: at (75.9, -340.4, 97.1)
H20: at (139.4, -385.5, -63.2)

## C=CCOC(=N)CC(=O)O

C1: at (-252.9, -148.4, -168.3)
C2: at (-181.7, -227.7, -88.7)
C3: at (-66.5, -185.7, -4.0)
O4: at (-42.9, -46.4, -22.3)
C5: at (60.1, 4.5, 48.7)
N6: at (129.7, -66.8, 126.2)
C7: at (70.2, 151.2, 16.1)
C8: at (178.8, 229.0, 84.9)
O9: at (261.0, 187.7, 162.2)
O10: at (173.4, 358.3, 47.7)
H11: at (-230.5, -43.2, -177.2)
H12: at (-335.1, -188.0, -226.0)
H13: at (-206.2, -333.1, -81.5)
H14: at (-85.9, -205.6, 101.5)
H15: at (23.7, -241.3, -30.2)
H16: at (201.5, -9.8, 169.6)
H17: at (-25.1, 199.3, 38.4)
H18: at (83.6, 162.7, -91.6)
H19: at (244.9, 403.1, 94.6)